**Isomers, calculated (gas phase, 298.15 K)**

C15H17NO3 (±0.3 kcal/mol):

isomer,ΔH relative to the lowest isomer listed (kcal/mol)
O=C(Nc1ccccc1)[C@]12CC[C@@]13COCO[C@H]3C2,56.1
O=C(Nc1ccccc1)[C@]12CC[C@]13COCO[C@H]3C2,14.6
O=C(Nc1ccccc1)[C@]12CC[C@]13COCO[C@@H]3C2,0.0

C7H11N (±0.4 kcal/mol):

isomer,ΔH relative to the lowest isomer listed (kcal/mol)
NCC#CC1CCC1,38.1
C[C@H](CC#N)C1CC1,0.0

C4H11NO2S (±0.18 kcal/mol):

isomer,ΔH relative to the lowest isomer listed (kcal/mol)
C[S@](=O)C[C@@](C)(N)O,0.1
C[S@](=O)C[C@](C)(N)O,0.0